## Deprotonation enthalpy by substituent, calculated (isolated molecules, 298.15 K, from a machine-learned potential, ±3 kJ/mol)

substituent	molecule	product	deprotonation enthalpy (kJ/mol)
4-methoxyphenyl	COc1ccc(NC(=O)NCC(C)=O)cc1	COc1ccc([N-]C(=O)NCC(C)=O)cc1	1435.8
ethyl	CCNC(=O)NCC(C)=O	CC[N-]C(=O)NCC(C)=O	1483.7
4-(trifluoromethyl)phenyl	CC(=O)CNC(=O)Nc1ccc(C(F)(F)F)cc1	CC(=O)CNC(=O)[N-]c1ccc(C(F)(F)F)cc1	1397.6
hydroxy	CC(=O)CNC(=O)NO	CC(=O)CNC(=O)[N-]O	1439.5
cyanomethyl	CC(=O)CNC(=O)NCC#N	CC(=O)CNC(=O)[N-]CC#N	1423.8
H	CC(=O)CNC(N)=O	CC(=O)CNC([NH-])=O	1487.3
propargyl	C#CCNC(=O)NCC(C)=O	C#CC[N-]C(=O)NCC(C)=O	1461.5
4-aminophenyl	CC(=O)CNC(=O)Nc1ccc(N)cc1	CC(=O)CNC(=O)[N-]c1ccc(N)cc1	1443.8
methoxycarbonyl	COC(=O)NC(=O)NCC(C)=O	COC(=O)[N-]C(=O)NCC(C)=O	1427.9
propynyl	CC#CNC(=O)NCC(C)=O	CC#C[N-]C(=O)NCC(C)=O	1433.5